## Calculated bond lengths and angles (isolated molecules, atoms numbered as in the SMILES, hydrogens last)

### N#CCC[C@@H](Br)CC#N

{"bond": "N1#C2", "length_angstrom": 1.156}
{"bond": "C2-C3", "length_angstrom": 1.463}
{"bond": "C3-C4", "length_angstrom": 1.529}
{"bond": "C4-C5", "length_angstrom": 1.516}
{"bond": "C5-Br6", "length_angstrom": 1.952}
{"bond": "C5-C7", "length_angstrom": 1.527}
{"bond": "C7-C8", "length_angstrom": 1.464}
{"bond": "C8#N9", "length_angstrom": 1.156}

{"angle": "N1-C2-C3", "value_degrees": 177.5}
{"angle": "C2-C3-C4", "value_degrees": 111.5}
{"angle": "C3-C4-C5", "value_degrees": 113.9}
{"angle": "C4-C5-Br6", "value_degrees": 110.4}
{"angle": "C4-C5-C7", "value_degrees": 112.9}
{"angle": "Br6-C5-C7", "value_degrees": 107.1}
{"angle": "C5-C7-C8", "value_degrees": 110.9}
{"angle": "C7-C8-N9", "value_degrees": 178.1}

### COC[C@@H](O)/C=C/C(C)C

{"bond": "C1-O2", "length_angstrom": 1.409}
{"bond": "O2-C3", "length_angstrom": 1.413}
{"bond": "C3-C4", "length_angstrom": 1.516}
{"bond": "C4-O5", "length_angstrom": 1.413}
{"bond": "C4-C6", "length_angstrom": 1.495}
{"bond": "C6=C7", "length_angstrom": 1.331}
{"bond": "C7-C8", "length_angstrom": 1.498}
{"bond": "C8-C9", "length_angstrom": 1.527}
{"bond": "C8-C10", "length_angstrom": 1.527}

{"angle": "C1-O2-C3", "value_degrees": 111.9}
{"angle": "O2-C3-C4", "value_degrees": 107.2}
{"angle": "C3-C4-O5", "value_degrees": 109.8}
{"angle": "C3-C4-C6", "value_degrees": 110.7}
{"angle": "O5-C4-C6", "value_degrees": 110.1}
{"angle": "C4-C6-C7", "value_degrees": 124.6}
{"angle": "C6-C7-C8", "value_degrees": 124.6}
{"angle": "C7-C8-C9", "value_degrees": 110.3}
{"angle": "C7-C8-C10", "value_degrees": 110.4}
{"angle": "C9-C8-C10", "value_degrees": 110.4}